# Reaction energies, computed (gas phase, 298.15 K, ±1 kcal/mol)

| reaction | type | heat of reaction (kcal/mol) |
| --- | --- | --- |
| CCOc1cc(C(=O)Oc2ccnc(S)c2)c(Cl)[nH]1 + hydrogen bromide, Br -> CCOc1cc(C(=O)Oc2ccnc(S)c2)c(Br)[nH]1 + hydrogen chloride, Cl | reverse of the exchange of bromine for chlorine | -1.4 |
| isobutane, CC(C)C + CCOc1cc(C)c(N=Cc2ccccc2)nc1SC -> CCOc1cc(C(C)(C)C)c(N=Cc2ccccc2)nc1SC + methane, C | reverse of the exchange of groups with methane | -1.7 |
| CCOc1cc(C(C)(C)CC(F)F)c(Cl)cn1 + hydrogen chloride, Cl -> CCOc1cc(C(C)(C)CC(F)F)ccn1 + chlorine, ClCl | reverse of the chlorination of the aromatic ring | 25.4 |
| CCOc1cc(B(O)O)c(C(=O)O)c(C)c1[N+](=O)[O-] + water, O -> CCOc1cc(C)c(C(=O)O)c(B(O)O)c1 + nitric acid, O[N+](=O)[O-] | reverse of the nitration of the aromatic ring with nitric acid | 26.4 |
| CCOc1ncnc(CC)c1[N+](=O)[O-] + water, O -> CCOc1cc(CC)ncn1 + nitric acid, O[N+](=O)[O-] | reverse of the nitration of the aromatic ring with nitric acid | 22.7 |
| CCOc1noc(Cc2nnn[nH]2)c1Cl + hydrogen chloride, Cl -> CCOc1cc(Cc2nnn[nH]2)on1 + chlorine, ClCl | reverse of the chlorination of the aromatic ring | 24.0 |